# Computed acidities (isolated molecules, 298.15 K, machine-learned potential, ±0.5 kcal/mol)

## CC(C)(C)C1CC(=O)N1

ion formed: atom; deprotonation enthalpy (kcal/mol)
CC(C)(C)C1CC(=O)[N-]1: N; 356.8
CC(C)(C)C1[CH-]C(=O)N1: C; 372.4

## CC(C)(C)C1CNC1=O

CC(C)(C)C1C[N-]C1=O: N; 357.5
CC(C)(C)[C-]1CNC1=O: C; 375.0

## CC(C)(C)C1NC(=O)C1Br

CC(C)(C)C1[N-]C(=O)C1Br: N; 345.2
CC(C)(C)C1NC(=O)[C-]1Br: C; 361.1

## CC(C)(C)C1NC(=O)C1c1ccccc1

CC(C)(C)C1[N-]C(=O)C1c1ccccc1: N; 351.4
CC(C)(C)C1NC(=O)[C-]1c1ccccc1: C; 354.7

## CC(C)C1C(=O)NC1F

CC(C)C1C(=O)[N-]C1F: N; 349.0
CC(C)[C-]1C(=O)NC1F: C; 365.6

## CC(C)C1CC(=O)N1

CC(C)C1CC(=O)[N-]1: N; 357.6
CC(C)C1[CH-]C(=O)N1: C; 373.7

## CC1C(=O)NC1C(N)=O

CC1C(=O)[N-]C1C(N)=O: N; 345.8
CC1C(=O)NC1C([NH-])=O: N; 347.9
C[C-]1C(=O)NC1C(N)=O: C; 363.9
CC1C(=O)N[C-]1C(N)=O: C; 370.8

## CC1C(=O)NC1CCl

CC1C(=O)[N-]C1CCl: N; 350.5
C[C-]1C(=O)NC1CCl: C; 367.7